Computed conformers (isolated molecules, atoms numbered as in the SMILES, hydrogens last, machine-learned potential, ±0.1 kcal/mol)

O=C(N[C@@H]1CCC[C@@H]2CCCCS[C@@H]21)c1cc[nH]c1:

| conformer | shape | relative energy (kcal/mol) |
| --- | --- | --- |
| 1 | O1-C2-N3-C4 -5°; C2-N3-C4-C5 -78°; O1-C2-C15-C16 -175°; N3 on C4 equatorial; C9 on C8 equatorial; S13 on C14 axial | 0.00 |
| 2 | O1-C2-N3-C4 11°; C2-N3-C4-C5 -157°; O1-C2-C15-C16 175°; N3 on C4 equatorial; C9 on C8 equatorial; S13 on C14 axial | 0.61 |
| 3 | O1-C2-N3-C4 -4°; C2-N3-C4-C5 -79°; O1-C2-C15-C16 10°; N3 on C4 equatorial; C9 on C8 equatorial; S13 on C14 axial | 0.99 |
| 4 | O1-C2-N3-C4 9°; C2-N3-C4-C5 -160°; O1-C2-C15-C16 -17°; N3 on C4 equatorial; C9 on C8 equatorial; S13 on C14 axial | 1.47 |
| 5 | O1-C2-N3-C4 -5°; C2-N3-C4-C5 -86°; O1-C2-C15-C16 -177° | 4.08 |

O=C(N[C@@H]1CCC[C@@H]2CCCCS[C@H]21)c1cc[nH]c1:

| conformer | shape | relative energy (kcal/mol) |
| --- | --- | --- |
| 1 | O1-C2-N3-C4 10°; C2-N3-C4-C5 -76°; O1-C2-C15-C16 -178°; N3 on C4 equatorial; C9 on C8 equatorial; S13 on C14 equatorial | 0.00 |
| 2 | O1-C2-N3-C4 9°; C2-N3-C4-C5 -76°; O1-C2-C15-C16 -8°; N3 on C4 equatorial; C9 on C8 equatorial; S13 on C14 equatorial | 0.84 |
| 3 | O1-C2-N3-C4 -8°; C2-N3-C4-C5 69°; O1-C2-C15-C16 -176°; N3 on C4 equatorial; C9 on C8 equatorial; S13 on C14 equatorial | 1.31 |
| 4 | O1-C2-N3-C4 9°; C2-N3-C4-C5 -76°; O1-C2-C15-C16 176°; N3 on C4 equatorial; C9 on C8 equatorial; S13 on C14 equatorial | 2.70 |
| 5 | O1-C2-N3-C4 8°; C2-N3-C4-C5 -78°; O1-C2-C15-C16 -176°; N3 on C4 equatorial; C9 on C8 equatorial; S13 on C14 equatorial | 2.92 |

COc1nc2c3c(c(C#N)cc2[nH]1)CC[C@@]3(O)CC[C@@H]1CCOC1:

| conformer | shape | relative energy (kcal/mol) |
| --- | --- | --- |
| 1 | C1-O2-C3-N4 0°; C15-C16-O17-H34 -170°; C15-C16-C18-C19 58°; C16-C18-C19-C20 173°; C18-C19-C20-C21 -72° | 0.00 |
| 2 | C1-O2-C3-N4 0°; C15-C16-O17-H34 -171°; C15-C16-C18-C19 56°; C16-C18-C19-C20 159°; C18-C19-C20-C21 -74° | 0.02 |
| 3 | C1-O2-C3-N4 -1°; C15-C16-O17-H34 -165°; C15-C16-C18-C19 -69°; C16-C18-C19-C20 -175°; C18-C19-C20-C21 -175° | 0.48 |
| 4 | C1-O2-C3-N4 1°; C15-C16-O17-H34 -172°; C15-C16-C18-C19 65°; C16-C18-C19-C20 171°; C18-C19-C20-C21 177° | 0.59 |
| 5 | C1-O2-C3-N4 0°; C15-C16-O17-H34 -169°; C15-C16-C18-C19 -59°; C16-C18-C19-C20 -178°; C18-C19-C20-C21 -66° | 0.86 |

CNCCN[C@@H]1[N@@](CN)[C@@]1(OCC#N)O[C@H]1CC[C@@H](NN)C1:

| conformer | shape | relative energy (kcal/mol) |
| --- | --- | --- |
| 1 | C1-N2-C3-C4 180°; N2-C3-C4-N5 -57°; C3-C4-N5-C6 168°; C4-N5-C6-N7 -61°; C6-N7-C8-N9 -86° | 0.00 |
| 2 | C1-N2-C3-C4 178°; N2-C3-C4-N5 180°; C3-C4-N5-C6 180°; C4-N5-C6-N7 -71°; C6-N7-C8-N9 147° | 0.39 |
| 3 | C1-N2-C3-C4 175°; N2-C3-C4-N5 -60°; C3-C4-N5-C6 172°; C4-N5-C6-N7 -78°; C6-N7-C8-N9 -80° | 2.86 |
| 4 | C1-N2-C3-C4 172°; N2-C3-C4-N5 -60°; C3-C4-N5-C6 -81°; C4-N5-C6-N7 165°; C6-N7-C8-N9 164° | 3.27 |
| 5 | C1-N2-C3-C4 60°; N2-C3-C4-N5 175°; C3-C4-N5-C6 174°; C4-N5-C6-N7 151°; C6-N7-C8-N9 17° | 4.17 |